Computed isomers (gas phase, 298.15 K, ±0.01 eV)

C13H13F3O

isomer,enthalpy above the lowest of these (eV)
CC(=O)C[C@@H]1C[C@@H]1c1ccc(C(F)(F)F)cc1,0.000
CC(=O)C[C@@H]1C[C@H]1c1ccc(C(F)(F)F)cc1,0.020

C10H11NO2

isomer,enthalpy above the lowest of these (eV)
COC(=O)[C@@H]1C[C@H]1c1ccncc1,0.000
COC(=O)[C@@H]1C[C@@H]1c1ccncc1,0.097

C9H8S

isomer,enthalpy above the lowest of these (eV)
C#CC/C=C/c1cccs1,0.000
C#CC/C=C\c1cccs1,0.085